# Reaction enthalpies from bond strengths (computed, isolated molecules, 298.15 K, bond dissociation enthalpies in kcal/mol, ±0.4 kcal/mol)

N#CC(Cl)Cl + hydrogen, [H][H] → dichloromethane, ClCCl + hydrogen cyanide, C#N: ΔH -12.7 kcal/mol
  broken: C-C in N#CC(Cl)Cl 105.3, H-H in hydrogen, [H][H] 104.1
  formed: C-H in dichloromethane, ClCCl 95.8, C-H in hydrogen cyanide, C#N 126.3